# Conformers, computed (gas phase, atoms numbered as in the SMILES, hydrogens last, from a machine-learned potential, ±0.4 kJ/mol)

## C(=C/[C@H]1C[C@H]2OCC[C@H]12)/c1ccccn1

conformer	shape	ΔE (kJ/mol)
1	C1-C2-C3-C4 99°; C2-C1-C10-C11 167°	0.00
2	C1-C2-C3-C4 167°; C2-C1-C10-C11 -171°	1.16
3	C1-C2-C3-C4 -176°; C2-C1-C10-C11 175°	1.56
4	C1-C2-C3-C4 -143°; C2-C1-C10-C11 -37°	4.65

## C(=C/[C@H]1C[C@H]2OCC[C@@H]12)/c1ccccn1

conformer	shape	ΔE (kJ/mol)
1	C1-C2-C3-C4 -177°; C2-C1-C10-C11 179°	0.00
2	C1-C2-C3-C4 -160°; C2-C1-C10-C11 -28°	6.28
3	C1-C2-C3-C4 71°; C2-C1-C10-C11 -177°	7.28
4	C1-C2-C3-C4 170°; C2-C1-C10-C11 -170°	9.59
5	C1-C2-C3-C4 -180°; C2-C1-C10-C11 180°	9.66

## C(=C/[C@H]1C[C@@H]2OCC[C@@H]12)/c1ccccn1

conformer	shape	ΔE (kJ/mol)
1	C1-C2-C3-C4 -162°; C2-C1-C10-C11 166°	0.00
2	C1-C2-C3-C4 -168°; C2-C1-C10-C11 175°	0.11
3	C1-C2-C3-C4 -159°; C2-C1-C10-C11 162°	0.13
4	C1-C2-C3-C4 79°; C2-C1-C10-C11 180°	2.86

## C(=C\[C@H]1C[C@H]2OCC[C@H]12)/c1ccccn1

conformer	shape	ΔE (kJ/mol)
1	C1-C2-C3-C4 127°; C2-C1-C10-C11 -180°	0.00
2	C1-C2-C3-C4 7°; C2-C1-C10-C11 -180°	1.36
3	C1-C2-C3-C4 127°; C2-C1-C10-C11 -1°	3.32
4	C1-C2-C3-C4 130°; C2-C1-C10-C11 14°	3.53
5	C1-C2-C3-C4 8°; C2-C1-C10-C11 -7°	5.31

## COc1csc(C(=O)O)n1

conformer	shape	ΔE (kJ/mol)
1	C1-O2-C3-C4 180°; S5-C6-C7-O8 0°; C6-C7-O9-H15 0°; hydrogen bond O9-H···N10 2.13 Å	0.00
2	C1-O2-C3-C4 0°; S5-C6-C7-O8 0°; C6-C7-O9-H15 0°; hydrogen bond O9-H···N10 2.11 Å	1.18
3	C1-O2-C3-C4 -179°; S5-C6-C7-O8 -1°; C6-C7-O9-H15 180°	5.09
4	C1-O2-C3-C4 180°; S5-C6-C7-O8 180°; C6-C7-O9-H15 180°	8.26
5	C1-O2-C3-C4 0°; S5-C6-C7-O8 -1°; C6-C7-O9-H15 -180°	10.67

## F[C@H]1CCCCN[C@H]1NC[C@@H]1CCCN1

conformer	shape	ΔE (kJ/mol)
1	N7-C8-N9-C10 -173°; C8-N9-C10-C11 171°; N9-C10-C11-C12 62°	0.00
2	N7-C8-N9-C10 -172°; C8-N9-C10-C11 -177°; N9-C10-C11-C12 -177°	1.65
3	N7-C8-N9-C10 -68°; C8-N9-C10-C11 163°; N9-C10-C11-C12 59°	4.79
4	N7-C8-N9-C10 -169°; C8-N9-C10-C11 176°; N9-C10-C11-C12 -61°	6.69
5	N7-C8-N9-C10 -68°; C8-N9-C10-C11 174°; N9-C10-C11-C12 -63°	7.48